Conformers of CCc1cc(C(C)C)c(CC)o1 (computed, isolated molecules, atoms numbered as in the SMILES, hydrogens last, ±0.004 eV)

conformer  shape                                                    relative energy (eV)
1          C1-C2-C3-C4 116°; C4-C5-C6-C7 -64°; C5-C9-C10-C11 -108°  0.000
2          C1-C2-C3-C4 115°; C4-C5-C6-C7 -61°; C5-C9-C10-C11 113°   0.001
3          C1-C2-C3-C4 -1°; C4-C5-C6-C7 122°; C5-C9-C10-C11 108°    0.058
4          C1-C2-C3-C4 113°; C4-C5-C6-C7 112°; C5-C9-C10-C11 -108°  0.059